**Electron affinities of radicals (computed, isolated molecules, 298.15 K, ±1.8 kJ/mol)**

| radical | anion | electron affinity (kJ/mol) |
| --- | --- | --- |
| [CH2]C(=O)[SiH2]COC | [CH2-]C(=O)[SiH2]COC | 223.5 |